Electron affinities of radicals, computed (gas phase, 298.15 K, machine-learned potential, ±0.5 kcal/mol)

radical: anion, electron affinity (kcal/mol)
CO[CH]C(=O)Nc1cccc(O)c1: CO[CH-]C(=O)Nc1cccc(O)c1, 36.3
CC(=O)NC(C)C[CH]C#N: CC(=O)NC(C)C[CH-]C#N, 43.6
[CH2]C(=O)NC(C)CCC#N: [CH2-]C(=O)NC(C)CCC#N, 46.2
[CH2]C(=O)c1nc(O)cc(CC)n1: [CH2-]C(=O)c1nc(O)cc(CC)n1, 47.2
[CH2]C(=O)OCOC=C[Si](C)(C)C: [CH2-]C(=O)OCOC=C[Si](C)(C)C, 52.5
COCC(=O)Nc1cccc([O])c1: COCC(=O)Nc1cccc([O-])c1, 56.4
COCC(=O)[N]c1cccc(O)c1: COCC(=O)[N-]c1cccc(O)c1, 69.1
CC(=O)[N]C(C)CCC#N: CC(=O)[N-]C(C)CCC#N, 73.0
CC[N]S(=O)(=O)c1cccc(SC)c1: CC[N-]S(=O)(=O)c1cccc(SC)c1, 74.5
CCc1cc([O])nc(C(C)=O)n1: CCc1cc([O-])nc(C(C)=O)n1, 85.7
[O]C(=O)c1nnn[nH]1: O=C([O-])c1nnn[nH]1, 106.4
O=C(O)C1=NN=N[N]1: O=C(O)c1nnn[n-]1, 114.8